**Reaction energies, calculated (isolated molecules, 298.15 K, from a machine-learned potential, ±0.6 kcal/mol)**

reaction: type, reaction enthalpy (kcal/mol)
NC1CCN(C2CC2)C1 + [H][H] (hydrogen) → CC(C)N1CCC(N)C1: opening of the three-membered ring with hydrogen, -37.0
NC1CCN(C2CC2)C1 + ClCl (chlorine) → NC1CN(C2CC2)CC1Cl + Cl (hydrogen chloride): chlorination of a saturated carbon, -30.0
NC1CCN(C2CC2)C1 + [H][H] (hydrogen) → CCCN1CCC(N)C1: opening of the three-membered ring with hydrogen, -34.9
NC1CCN(C2CC2)C1 + ClCl (chlorine) → NC1CCN(C2(Cl)CC2)C1 + Cl (hydrogen chloride): chlorination of a saturated carbon, -33.3